Tautomers (computed, isolated molecules, 298.15 K, machine-learned potential, ±4 kJ/mol):

tautomer A                               tautomer B                            ΔH (A to B) (kJ/mol)  ΔG (A to B) (kJ/mol)
O=S(=O)(Nc1csnc1Cl)C1=NC(=CO)N=CC1=NO    O=Cc1ncc(NO)c(S(=O)(=O)Nc2csnc2Cl)n1  -35                   -37
O=CC1N=C(S(=O)(=O)Nc2csnc2Cl)C(N=O)=CN1  O=Cc1ncc(NO)c(S(=O)(=O)Nc2csnc2Cl)n1  -118                  -118
O=CC1N=CC(N=O)C(S(=O)(=O)Nc2csnc2Cl)=N1  O=Cc1ncc(NO)c(S(=O)(=O)Nc2csnc2Cl)n1  -164                  -160
O=NC1=CNC(=CO)N=C1S(=O)(=O)Nc1csnc1Cl    O=Cc1ncc(NO)c(S(=O)(=O)Nc2csnc2Cl)n1  -119                  -115